## Conformers (calculated, isolated molecules, atoms numbered as in the SMILES, hydrogens last, machine-learned potential, ±0.1 kcal/mol)

### N#CC[C@@H]1C[N@]1O

conformer: shape | energy above the lowest (kcal/mol)
1: C2-C3-C4-C5 146°; C5-N6-O7-H13 172° | 0.00
2: C2-C3-C4-C5 -92°; C5-N6-O7-H13 149° | 0.20

### N#CC[C@@H]1CN1c1ccc(Cl)cc1

1: C2-C3-C4-C5 151°; C5-N6-C7-C8 133° | 0.00
2: C2-C3-C4-C5 -88°; C5-N6-C7-C8 129° | 0.62
3: C2-C3-C4-C5 159°; C5-N6-C7-C8 41° | 1.98
4: C2-C3-C4-C5 -89°; C5-N6-C7-C8 41° | 2.21
5: C2-C3-C4-C5 -89°; C5-N6-C7-C8 35° | 3.36

### N#CC[N@@]1C[C@@H]1Br

1: C2-C3-N4-C5 -34° | 0.00
2: C2-C3-N4-C5 83° | 1.63
3: C2-C3-N4-C5 -151° | 1.94

### N#CC[N@@]1C[C@@H]1C(F)(F)F

1: C2-C3-N4-C5 -34°; C5-C6-C7-F8 -145° | 0.00
2: C2-C3-N4-C5 85°; C5-C6-C7-F8 -147° | 1.69
3: C2-C3-N4-C5 -151°; C5-C6-C7-F8 -147° | 2.04

### N#CC[N@@]1C[C@H]1OC(F)(F)F

1: C2-C3-N4-C5 83°; C5-C6-O7-C8 -90°; C6-O7-C8-F9 -178° | 0.00
2: C2-C3-N4-C5 88°; C5-C6-O7-C8 -92°; C6-O7-C8-F9 -177° | 0.00
3: C2-C3-N4-C5 -12°; C5-C6-O7-C8 -86°; C6-O7-C8-F9 64° | 0.08
4: C2-C3-N4-C5 -157°; C5-C6-O7-C8 -90°; C6-O7-C8-F9 -177° | 0.20

### N#CC[N@@]1C[C@@H]1[SiH3]

1: C2-C3-N4-C5 -34° | 0.00
2: C2-C3-N4-C5 -150° | 1.11
3: C2-C3-N4-C5 85° | 1.18